Calculated forces (±0.009 eV/Å), one bond to hydrogen stretched or pressed. Atoms in the order of the SMILES, hydrogens last

molecule  bond    relaxed length (Å)  length (Å)  force on H, away from its neighbour (eV/Å)  energy above the relaxed shape (eV)
COC1CC1   C5–H12  1.080               0.993       3.938                                       0.157